Distorted molecules: calculated positions (Å), displacements from the relaxed shape (Å), forces (eV/Å, ±0.009) and work on the way back, half of force times distance (eV); atoms in the order of the SMILES, hydrogens last

**C=C(C)CO/C=C\c1ccco1**

atom x y z dx dy dz Fx Fy Fz work
C1 0.794 -1.290 3.243 -0.020 -0.084 -0.100 3.427 1.582 6.492 0.425
C2 -0.018 -1.172 2.262 -0.026 -0.096 -0.026 -2.201 2.585 -2.071 0.069
C3 -1.161 -0.060 2.245 -0.055 0.018 0.027 -0.455 -6.613 3.180 0.004
C4 0.166 -2.016 1.061 -0.016 -0.061 -0.023 0.086 -0.064 0.227 0.001
O5 0.324 -1.321 -0.168 0.077 -0.128 -0.045 -1.840 -0.528 0.208 0.042
C6 1.370 -0.548 -0.178 0.009 -0.119 0.054 0.990 5.630 -4.602 0.455
C7 1.486 0.579 -1.070 0.047 -0.010 0.028 -0.663 -1.012 -0.982 0.024
C8 0.393 0.976 -2.137 0.022 -0.048 -0.175 2.135 0.345 4.694 0.396
C9 -0.927 0.590 -2.095 -0.027 -0.001 0.121 3.186 4.879 -4.922 0.343
C10 -1.386 1.462 -3.172 0.059 -0.029 0.011 -5.377 0.524 -1.365 0.174
C11 -0.499 2.434 -3.542 -0.025 0.034 -0.095 -0.118 -3.081 2.622 0.175
O12 0.621 2.188 -2.808 -0.019 0.054 -0.093 0.821 -2.034 0.472 0.085
H13 0.758 -0.469 4.241 0.075 0.129 0.013 -0.196 -2.593 -2.947 0.194
H14 1.663 -2.018 3.401 0.043 -0.091 0.052 -1.467 1.010 -0.773 0.098
H15 -1.085 0.469 3.157 0.077 -0.043 0.028 -0.386 0.255 1.129 0.005
H16 -2.152 -0.614 2.091 -0.089 -0.034 0.025 1.243 1.096 0.376 0.069
H17 -0.995 0.574 1.542 -0.033 -0.020 0.171 0.876 3.780 -4.822 0.465
H18 1.082 -2.598 1.162 0.005 -0.024 -0.020 -0.432 -0.675 0.295 -0.004
H19 -0.770 -2.526 1.019 -0.087 0.078 0.067 -0.220 -1.175 -0.795 0.063
H20 2.237 -0.731 0.352 0.045 -0.034 -0.058 1.344 -0.840 1.565 0.001
H21 2.451 1.186 -1.240 0.080 0.056 -0.082 -1.492 -1.384 0.853 0.133
H22 -1.309 -0.237 -1.707 0.055 0.030 0.063 -1.631 -3.117 1.548 0.043
H23 -2.504 1.445 -3.603 -0.078 -0.020 0.019 2.744 0.001 0.987 0.098
H24 -0.398 3.234 -4.177 0.019 -0.019 -0.081 -0.373 1.430 -1.370 -0.038

Sum of the work: 3.318 eV. Energy above the relaxed shape: 3.450 eV

**Nc1ccc([C@H]2CC[C@H](C(F)(F)F)C2)cc1**

atom x y z dx dy dz Fx Fy Fz work
N1 -2.374 4.007 2.118 -0.092 -0.045 -0.011 2.480 -2.634 2.374 0.068
C2 -1.539 2.922 1.591 0.097 0.002 -0.030 -2.538 0.158 -0.502 0.115
C3 -0.848 2.042 2.453 0.017 -0.064 0.004 -1.642 4.426 2.544 0.151
C4 -0.411 0.922 2.000 -0.130 -0.025 0.050 4.252 -4.715 -1.652 0.259
C5 -0.520 0.651 0.594 -0.077 0.089 -0.028 10.395 -11.510 9.392 1.044
C6 0.195 -0.686 0.081 -0.006 0.006 -0.018 0.161 4.493 -0.964 -0.022
C7 -0.772 -1.576 -0.441 -0.027 0.140 0.091 5.654 -5.228 -0.273 0.455
C8 0.268 -2.683 -1.181 0.058 0.023 0.015 -3.576 -1.917 0.894 0.119
C9 1.356 -1.918 -1.723 -0.013 -0.086 0.003 3.260 2.330 -1.135 0.123
C10 2.788 -2.536 -1.499 0.081 -0.072 -0.039 -2.003 5.528 4.184 0.362
F11 2.836 -3.700 -1.911 0.042 -0.010 0.083 1.231 -3.714 -1.980 0.038
F12 3.089 -2.563 -0.116 0.133 0.028 0.030 -0.803 -0.522 -0.954 0.075
F13 3.735 -1.677 -1.901 0.024 0.063 0.074 0.197 -0.910 -1.423 0.079
C14 1.276 -0.505 -1.120 0.049 -0.040 -0.098 -0.329 3.281 2.897 0.216
C15 -1.216 1.300 -0.094 0.001 -0.085 0.104 -8.853 7.481 -12.907 0.994
C16 -1.788 2.461 0.299 0.019 -0.081 0.012 -1.694 4.443 1.759 0.185
H17 -1.818 4.449 2.846 0.013 -0.005 -0.088 -0.279 -0.249 0.496 0.023
H18 -2.488 4.748 1.532 -0.012 -0.009 0.095 -0.575 2.026 -2.750 0.136
H19 -0.694 2.301 3.498 0.032 -0.077 0.010 -0.146 0.141 -0.106 0.008
H20 0.325 0.263 2.602 0.009 -0.070 -0.009 -1.643 1.028 -0.874 0.039
H21 0.680 -1.140 0.843 -0.033 0.044 -0.088 1.547 -1.145 2.737 0.171
H22 -1.297 -1.303 -1.180 0.071 -0.080 0.103 -3.938 2.973 -5.527 0.543
H23 -1.347 -2.219 0.067 0.061 -0.037 -0.128 -2.067 -1.615 3.070 0.230
H24 -0.257 -3.299 -1.953 -0.006 -0.003 0.031 0.177 0.706 0.430 -0.005
H25 0.570 -3.461 -0.465 -0.018 -0.059 -0.018 0.123 0.567 0.209 0.020
H26 1.272 -1.766 -2.793 -0.040 -0.046 0.015 0.100 -0.404 -0.378 -0.004
H27 2.300 -0.042 -0.675 0.125 0.038 -0.026 -2.356 -1.264 -1.169 0.156
H28 0.740 0.395 -1.648 -0.095 0.127 0.079 1.388 -2.054 -0.224 0.205
H29 -1.435 1.118 -1.211 -0.068 -0.006 0.027 0.650 -0.343 1.614 -0.001
H30 -2.446 3.163 -0.292 -0.038 0.004 0.076 0.830 -1.361 0.215 0.010

Sum of the work: 5.792 eV. Energy above the relaxed shape: 5.475 eV

**CC(=O)CC(=O)/C=C(\O)N(C)C**

atom x y z dx dy dz Fx Fy Fz work
C1 -1.281 -3.758 0.139 -0.004 0.019 0.009 0.892 -0.901 -0.850 0.014
C2 -1.567 -2.587 0.966 -0.012 -0.026 -0.002 0.512 1.463 1.118 0.023
O3 -1.319 -2.498 2.163 0.002 0.016 0.008 -0.275 -0.440 -0.893 0.007
C4 -2.095 -1.357 0.239 0.043 0.002 -0.001 -2.548 -0.322 0.183 0.055
C5 -1.015 -0.650 -0.513 0.021 0.014 0.019 -0.894 -1.609 -1.071 0.031
O6 -0.717 -1.136 -1.645 -0.002 -0.005 0.014 0.302 0.136 -0.271 0.003
C7 -0.405 0.424 0.037 -0.012 -0.010 -0.030 0.889 1.885 1.447 0.036
C8 0.673 1.045 -0.624 0.002 0.006 -0.009 -0.495 -1.017 -0.691 0.000
O9 1.050 0.568 -1.811 0.010 -0.021 -0.019 -0.323 0.567 0.898 0.016
N10 1.325 2.070 -0.109 -0.036 -0.008 0.022 1.906 1.031 -1.504 0.055
C11 2.500 2.656 -0.839 -0.003 0.019 -0.008 -0.094 -1.970 0.171 0.019
C12 1.047 2.620 1.188 0.008 0.007 0.011 -0.974 -0.520 0.176 0.005
H13 -2.188 -4.233 -0.180 0.040 -0.001 -0.025 -0.679 -0.148 -0.161 0.011
H14 -0.705 -4.497 0.679 -0.019 -0.005 -0.014 0.147 -0.025 0.172 0.003
H15 -0.755 -3.480 -0.796 0.019 0.005 -0.006 -0.251 0.077 0.551 0.004
H16 -2.910 -1.680 -0.506 -0.021 0.006 -0.027 1.274 0.479 0.942 0.025
H17 -2.589 -0.734 1.028 -0.013 -0.040 0.048 0.590 -0.307 -0.753 0.016
H18 -0.712 0.774 1.017 -0.013 0.005 -0.024 0.092 -0.104 -0.298 -0.003
H19 0.359 -0.195 -1.982 -0.043 0.000 -0.004 0.161 -0.105 0.005 0.003
H20 2.355 3.700 -0.989 -0.003 -0.007 -0.011 -0.151 0.784 0.003 0.003
H21 2.614 2.147 -1.820 0.006 -0.006 -0.026 -0.176 0.398 0.825 0.012
H22 3.408 2.463 -0.235 -0.005 -0.019 0.017 -0.454 0.239 -0.334 0.004
H23 1.663 3.484 1.343 -0.006 0.003 -0.010 0.337 0.283 0.077 0.001
H24 1.233 1.868 1.956 0.010 -0.013 -0.007 0.012 0.171 0.135 0.002
H25 -0.003 2.932 1.240 0.000 0.005 0.018 0.201 -0.047 0.121 -0.001

Sum of the work: 0.345 eV. Energy above the relaxed shape: 0.345 eV

**CC#CC(O)(O)Cc1cccs1**

atom x y z dx dy dz Fx Fy Fz work
C1 -4.035 0.294 2.318 -0.022 -0.011 -0.027 0.450 -0.051 0.452 0.011
C2 -2.696 0.277 1.805 -0.036 0.010 0.005 1.533 -0.271 -0.700 0.031
C3 -1.564 0.244 1.374 -0.024 -0.001 0.021 0.198 -0.122 -0.429 0.007
C4 -0.182 0.136 0.802 -0.005 -0.020 -0.008 0.030 1.377 1.760 0.021
O5 0.648 -0.596 1.692 0.000 0.028 0.050 -0.168 -1.390 -2.803 0.090
O6 0.306 1.485 0.723 -0.004 0.018 0.014 -0.979 -0.722 0.200 0.003
C7 -0.149 -0.556 -0.535 0.038 -0.004 0.019 -1.711 -1.503 -0.096 0.030
C8 1.138 -0.539 -1.215 -0.010 -0.026 0.012 1.813 0.148 -0.524 0.014
C9 1.567 0.387 -2.136 -0.020 -0.026 0.003 0.510 0.370 -0.421 0.011
C10 2.924 0.189 -2.571 0.004 0.007 0.001 -0.072 -0.896 0.339 0.003
C11 3.496 -0.925 -1.998 0.027 -0.005 -0.017 -2.233 0.987 0.575 0.038
S12 2.414 -1.671 -0.872 0.035 -0.006 0.022 -0.065 0.316 -0.344 0.006
H13 -4.326 1.313 2.412 0.037 -0.019 -0.016 -0.652 0.759 0.036 0.020
H14 -4.689 -0.256 1.682 0.012 -0.016 -0.021 -0.605 -0.254 -0.436 -0.003
H15 -4.035 -0.146 3.297 0.004 0.000 -0.038 -0.186 -0.238 0.461 0.009
H16 0.672 -0.172 2.507 0.009 0.025 0.002 -0.105 1.311 2.095 -0.018
H17 1.125 1.439 0.242 -0.014 0.026 0.023 0.638 -0.036 -0.361 0.009
H18 -0.504 -1.615 -0.366 0.023 -0.041 0.031 0.293 1.060 -0.181 0.021
H19 -0.869 -0.070 -1.205 0.046 -0.028 -0.023 0.003 -0.087 0.355 0.003
H20 0.958 1.208 -2.525 -0.003 -0.011 -0.031 0.063 -0.390 0.286 0.002
H21 3.480 0.763 -3.295 0.038 -0.036 -0.008 -0.267 0.256 -0.028 0.010
H22 4.458 -1.288 -2.118 0.002 0.039 0.005 1.511 -0.623 -0.234 0.011

Sum of the work: 0.327 eV. Energy above the relaxed shape: 0.319 eV